Electron affinities of radicals, calculated (gas phase, 298.15 K, machine-learned potential, ±2 kJ/mol)

radical	anion	electron affinity (kJ/mol)
C[C](CCN(C)C)S(C)(=O)=O	C[C-](CCN(C)C)S(C)(=O)=O	163.4
[CH2]S(=O)(=O)C(C)CCN(C)C	[CH2-]S(=O)(=O)C(C)CCN(C)C	216.0
CS(=O)(=O)C1CC(C(F)(F)F)C[CH]C1=O	CS(=O)(=O)C1CC(C(F)(F)F)C[CH-]C1=O	252.9
[CH2]S(=O)(=O)C1CC(C(F)(F)F)CCC1=O	[CH2-]S(=O)(=O)C1CC(C(F)(F)F)CCC1=O	271.8
[C]#CC=CCN(C)C	[C-]#CC=CCN(C)C	302.6
CS(=O)(=O)[C]1CC(C(F)(F)F)CCC1=O	CS(=O)(=O)[C-]1CC(C(F)(F)F)CCC1=O	308.2